# Reaction thermochemistry (computed, isolated molecules, 298.15 K, machine-learned potential, ±2 kJ/mol)

reaction: type | heat of reaction (kJ/mol) | Gibbs energy of reaction (kJ/mol)
NC(=S)CF + ClCl ⇌ NC(=S)C(F)Cl + Cl: chlorination of a saturated carbon | -111.3 | -109.1
NC(=S)CF + C ⇌ CCF + NC=S: exchange of groups with methane | 28.8 | 20.5
O=[N+]([O-])CPCl + 3 [H][H] ⇌ NCPCl + 2 O: reduction of the nitro group with hydrogen | -445.0 | -430.6
O=[N+]([O-])CPCl + ClCl ⇌ O=[N+]([O-])C(Cl)PCl + Cl: chlorination of a saturated carbon | -96.5 | -94.3
O=CCOCCO + CN ⇌ CN=CCOCCO + O: imine formation with methylamine | -23.1 | -16.0
O=CCOCCO + O ⇌ OCCOCC(O)O: hydration of the carbonyl group | -36.3 | 10.6
O=CCOCCO + OO ⇌ O=C(O)COCCO + O: oxidation of the C(=O)-H group with hydrogen peroxide | -369.8 | -366.0
O=CCOCCO + ClCl ⇌ O=CCOC(Cl)CO + Cl: chlorination of a saturated carbon | -142.8 | -137.3
COc1c[nH]c(O)n1 + O[N+](=O)[O-] ⇌ COc1nc(O)[nH]c1[N+](=O)[O-] + O: nitration of the aromatic ring with nitric acid | -127.6 | -120.2
COc1c[nH]c(O)n1 + ClCl ⇌ Oc1nc(OCCl)c[nH]1 + Cl: chlorination of a saturated carbon | -130.5 | -126.9
COc1c[nH]c(O)n1 + ClCl ⇌ COc1nc(O)[nH]c1Cl + Cl: chlorination of the aromatic ring | -104.4 | -103.4
FCCC(F)(F)F + ClCl ⇌ FC(Cl)CC(F)(F)F + Cl: chlorination of a saturated carbon | -121.8 | -118.1
FCCC(F)(F)F + C ⇌ CCCF + FC(F)F: exchange of groups with methane | 31.9 | 26.1
FCCC(F)(F)F + C ⇌ CCC(F)(F)F + CF: exchange of groups with methane | 13.4 | 9.3
FCCC(F)(F)F + ClCl ⇌ FCC(Cl)C(F)(F)F + Cl: chlorination of a saturated carbon | -97.8 | -94.1
SC1CC(Br)CO1 + ClCl ⇌ SC1CC(Cl)(Br)CO1 + Cl: chlorination of a saturated carbon | -110.7 | -107.5
SC1CC(Br)CO1 ⇌ SC1C=CCO1 + Br: loss of hydrogen bromide | 65.9 | 19.9
SC1CC(Br)CO1 + ClCl ⇌ SC1(Cl)CC(Br)CO1 + Cl: chlorination of a saturated carbon | -124.0 | -122.3
SC1CC(Br)CO1 + Cl ⇌ SC1CC(Cl)CO1 + Br: exchange of bromine for chlorine | 7.3 | 7.0